Computed bond dissociation enthalpies (gas phase, 298.15 K, machine-learned potential, ±0.6 kcal/mol)

COc1ccc(COCOCCCl)cc1

{"bond": "C-O", "radicals_formed": "methyl radical ([CH3]) + [O]c1ccc(COCOCCCl)cc1", "bond_dissociation_enthalpy_kcal_per_mol": 64.2}
{"bond": "C-O", "radicals_formed": "methoxy radical (C[O]) + ClCCOCOCc1cc[c]cc1", "bond_dissociation_enthalpy_kcal_per_mol": 101.9}
{"bond": "C-C", "radicals_formed": "COc1cc[c]cc1 + [CH2]OCOCCCl", "bond_dissociation_enthalpy_kcal_per_mol": 101.5}
{"bond": "C-O", "radicals_formed": "[CH2]c1ccc(OC)cc1 + [O]COCCCl", "bond_dissociation_enthalpy_kcal_per_mol": 72.8}
{"bond": "C-O", "radicals_formed": "COc1ccc(C[O])cc1 + [CH2]OCCCl", "bond_dissociation_enthalpy_kcal_per_mol": 89.6}
{"bond": "C-O", "radicals_formed": "[CH2]OCc1ccc(OC)cc1 + [O]CCCl", "bond_dissociation_enthalpy_kcal_per_mol": 89.3}
{"bond": "C-O", "radicals_formed": "COc1ccc(COC[O])cc1 + [CH2]CCl", "bond_dissociation_enthalpy_kcal_per_mol": 84.0}
{"bond": "C-C", "radicals_formed": "[CH2]OCOCc1ccc(OC)cc1 + [CH2]Cl", "bond_dissociation_enthalpy_kcal_per_mol": 85.5}
{"bond": "C-Cl", "radicals_formed": "[CH2]COCOCc1ccc(OC)cc1 + chlorine atom ([Cl])", "bond_dissociation_enthalpy_kcal_per_mol": 84.6}
{"bond": "C-H", "radicals_formed": "[CH2]Oc1ccc(COCOCCCl)cc1 + hydrogen atom ([H])", "bond_dissociation_enthalpy_kcal_per_mol": 97.3}
{"bond": "C-H", "radicals_formed": "COc1[c]cc(COCOCCCl)cc1 + hydrogen atom ([H])", "bond_dissociation_enthalpy_kcal_per_mol": 112.5}
{"bond": "C-H", "radicals_formed": "COc1c[c]c(COCOCCCl)cc1 + hydrogen atom ([H])", "bond_dissociation_enthalpy_kcal_per_mol": 112.8}
{"bond": "C-H", "radicals_formed": "COc1ccc([CH]OCOCCCl)cc1 + hydrogen atom ([H])", "bond_dissociation_enthalpy_kcal_per_mol": 85.7}
{"bond": "C-H", "radicals_formed": "COc1ccc(CO[CH]OCCCl)cc1 + hydrogen atom ([H])", "bond_dissociation_enthalpy_kcal_per_mol": 97.5}
{"bond": "C-H", "radicals_formed": "COc1ccc(COCO[CH]CCl)cc1 + hydrogen atom ([H])", "bond_dissociation_enthalpy_kcal_per_mol": 93.1}
{"bond": "C-H", "radicals_formed": "COc1ccc(COCOC[CH]Cl)cc1 + hydrogen atom ([H])", "bond_dissociation_enthalpy_kcal_per_mol": 98.4}

FC(F)(F)c1cc(Cc2ccccc2)ccn1

{"bond": "C-F", "radicals_formed": "fluorine atom ([F]) + F[C](F)c1cc(Cc2ccccc2)ccn1", "bond_dissociation_enthalpy_kcal_per_mol": 119.2}
{"bond": "C-C", "radicals_formed": "F[C](F)F + [c]1cc(Cc2ccccc2)ccn1", "bond_dissociation_enthalpy_kcal_per_mol": 104.5}
{"bond": "C-C", "radicals_formed": "FC(F)(F)c1c[c]ccn1 + benzyl radical ([CH2]c1ccccc1)", "bond_dissociation_enthalpy_kcal_per_mol": 91.6}
{"bond": "C-C", "radicals_formed": "[CH2]c1ccnc(C(F)(F)F)c1 + phenyl radical ([c]1ccccc1)", "bond_dissociation_enthalpy_kcal_per_mol": 91.6}
{"bond": "C-H", "radicals_formed": "FC(F)(F)c1[c]c(Cc2ccccc2)ccn1 + hydrogen atom ([H])", "bond_dissociation_enthalpy_kcal_per_mol": 114.3}
{"bond": "C-H", "radicals_formed": "FC(F)(F)c1cc([CH]c2ccccc2)ccn1 + hydrogen atom ([H])", "bond_dissociation_enthalpy_kcal_per_mol": 83.4}
{"bond": "C-H", "radicals_formed": "FC(F)(F)c1cc(Cc2[c]cccc2)ccn1 + hydrogen atom ([H])", "bond_dissociation_enthalpy_kcal_per_mol": 112.8}
{"bond": "C-H", "radicals_formed": "FC(F)(F)c1cc(Cc2c[c]ccc2)ccn1 + hydrogen atom ([H])", "bond_dissociation_enthalpy_kcal_per_mol": 112.8}
{"bond": "C-H", "radicals_formed": "FC(F)(F)c1cc(Cc2cc[c]cc2)ccn1 + hydrogen atom ([H])", "bond_dissociation_enthalpy_kcal_per_mol": 113.1}
{"bond": "C-H", "radicals_formed": "FC(F)(F)c1cc(Cc2ccccc2)[c]cn1 + hydrogen atom ([H])", "bond_dissociation_enthalpy_kcal_per_mol": 113.7}
{"bond": "C-H", "radicals_formed": "FC(F)(F)c1cc(Cc2ccccc2)c[c]n1 + hydrogen atom ([H])", "bond_dissociation_enthalpy_kcal_per_mol": 108.1}

C=CCC(O)(O)CC1CO1

{"bond": "C-C", "radicals_formed": "vinyl radical ([CH]=C) + [CH2]C(O)(O)CC1CO1", "bond_dissociation_enthalpy_kcal_per_mol": 103.0}
{"bond": "C-C", "radicals_formed": "allyl radical ([CH2]C=C) + O[C](O)CC1CO1", "bond_dissociation_enthalpy_kcal_per_mol": 73.4}
{"bond": "C-O", "radicals_formed": "C=CC[C](O)CC1CO1 + hydroxyl radical ([OH])", "bond_dissociation_enthalpy_kcal_per_mol": 100.6}
{"bond": "C-C", "radicals_formed": "C=CC[C](O)O + [CH2]C1CO1", "bond_dissociation_enthalpy_kcal_per_mol": 88.3}
{"bond": "C-C", "radicals_formed": "[CH2]C(O)(O)CC=C + [CH]1CO1", "bond_dissociation_enthalpy_kcal_per_mol": 99.2}
{"bond": "C-H", "radicals_formed": "[CH]=CCC(O)(O)CC1CO1 + hydrogen atom ([H])", "bond_dissociation_enthalpy_kcal_per_mol": 111.2}
{"bond": "C-H", "radicals_formed": "C=[C]CC(O)(O)CC1CO1 + hydrogen atom ([H])", "bond_dissociation_enthalpy_kcal_per_mol": 109.0}
{"bond": "C-H", "radicals_formed": "C=C[CH]C(O)(O)CC1CO1 + hydrogen atom ([H])", "bond_dissociation_enthalpy_kcal_per_mol": 87.4}
{"bond": "O-H", "radicals_formed": "C=CCC([O])(O)CC1CO1 + hydrogen atom ([H])", "bond_dissociation_enthalpy_kcal_per_mol": 108.7}
{"bond": "C-H", "radicals_formed": "C=CCC(O)(O)[CH]C1CO1 + hydrogen atom ([H])", "bond_dissociation_enthalpy_kcal_per_mol": 99.7}
{"bond": "C-H", "radicals_formed": "C=CCC(O)(O)C[C]1CO1 + hydrogen atom ([H])", "bond_dissociation_enthalpy_kcal_per_mol": 102.1}
{"bond": "C-H", "radicals_formed": "C=CCC(O)(O)CC1[CH]O1 + hydrogen atom ([H])", "bond_dissociation_enthalpy_kcal_per_mol": 104.4}

Cc1cccc(C(C)(C)C)c1O

{"bond": "C-C", "radicals_formed": "methyl radical ([CH3]) + CC(C)(C)c1ccc[c]c1O", "bond_dissociation_enthalpy_kcal_per_mol": 103.3}
{"bond": "C-C", "radicals_formed": "Cc1ccc[c]c1O + tert-butyl radical (C[C](C)C)", "bond_dissociation_enthalpy_kcal_per_mol": 96.8}
{"bond": "C-C", "radicals_formed": "C[C](C)c1cccc(C)c1O + methyl radical ([CH3])", "bond_dissociation_enthalpy_kcal_per_mol": 77.5}
{"bond": "C-O", "radicals_formed": "Cc1[c]c(C(C)(C)C)ccc1 + hydroxyl radical ([OH])", "bond_dissociation_enthalpy_kcal_per_mol": 108.6}
{"bond": "C-H", "radicals_formed": "[CH2]c1cccc(C(C)(C)C)c1O + hydrogen atom ([H])", "bond_dissociation_enthalpy_kcal_per_mol": 90.0}
{"bond": "C-H", "radicals_formed": "Cc1[c]ccc(C(C)(C)C)c1O + hydrogen atom ([H])", "bond_dissociation_enthalpy_kcal_per_mol": 112.7}
{"bond": "C-H", "radicals_formed": "Cc1c[c]cc(C(C)(C)C)c1O + hydrogen atom ([H])", "bond_dissociation_enthalpy_kcal_per_mol": 113.2}
{"bond": "C-H", "radicals_formed": "Cc1cc[c]c(C(C)(C)C)c1O + hydrogen atom ([H])", "bond_dissociation_enthalpy_kcal_per_mol": 110.9}
{"bond": "C-H", "radicals_formed": "[CH2]C(C)(C)c1cccc(C)c1O + hydrogen atom ([H])", "bond_dissociation_enthalpy_kcal_per_mol": 102.3}
{"bond": "O-H", "radicals_formed": "Cc1cccc(C(C)(C)C)c1[O] + hydrogen atom ([H])", "bond_dissociation_enthalpy_kcal_per_mol": 83.0}